Reaction energies, calculated (gas phase, 298.15 K, ±0.03 eV)

reaction	reaction enthalpy (eV)	ΔG (eV)	log10 K
COCC(=O)c1cccc(SC)c1 + C (methane) -> CCOC + CSc1cccc(C=O)c1	0.210	0.103	-1.7
COCC(=O)c1cccc(SC)c1 + O (water) -> COCC(O)(O)c1cccc(SC)c1	-0.281	0.228	-3.9